Proton affinities (calculated, gas phase, 298.15 K, ±1.9 kJ/mol)

SC1=CCCC1:

ion formed: atom; proton affinity (kJ/mol)
[SH2+]C1=CCCC1: S; 788.0

SC1CCC=C1C1CC1:

[SH2+]C1CCC=C1C1CC1: S; 828.0

C#CCc1cnn[nH]1:

C#CCc1c[nH+]n[nH]1: N; 914.8
C#CCc1cn[nH+][nH]1: N; 868.9

C#CCn1ccnn1:

C#CCn1cc[nH+]n1: N; 917.3
C#CCn1ccn[nH+]1: N; 871.6

C=C(C)n1ccnn1:

C=C(C)n1cc[nH+]n1: N; 918.4
C=C(C)n1ccn[nH+]1: N; 871.7

C=CCc1cnn[nH]1:

C=CCc1c[nH+]n[nH]1: N; 922.4
C=CCc1cn[nH+][nH]1: N; 875.6